Proton affinities (calculated, isolated molecules, 298.15 K, from a machine-learned potential, ±2 kJ/mol)

CC(=O)Oc1cccc(C(=O)CC=O)c1:

| ion formed | atom | proton affinity (kJ/mol) |
| --- | --- | --- |
| CC(=O)Oc1cccc(C(=[OH+])CC=O)c1 | O | 884.2 |
| CC(=[OH+])Oc1cccc(C(=O)CC=O)c1 | O | 853.4 |

CC(=O)Oc1cccc(C(=O)CCl)c1:

| ion formed | atom | proton affinity (kJ/mol) |
| --- | --- | --- |
| CC(=O)Oc1cccc(C(=[OH+])CCl)c1 | O | 858.9 |
| CC(=[OH+])Oc1cccc(C(=O)CCl)c1 | O | 824.6 |

CC(=O)Oc1cccc(C(=O)CF)c1:

| ion formed | atom | proton affinity (kJ/mol) |
| --- | --- | --- |
| CC(=O)Oc1cccc(C(=[OH+])CF)c1 | O | 858.3 |
| CC(=[OH+])Oc1cccc(C(=O)CF)c1 | O | 826.0 |

CC(=O)Oc1cccc(C(=O)CN)c1:

| ion formed | atom | proton affinity (kJ/mol) |
| --- | --- | --- |
| CC(=O)Oc1cccc(C(=O)C[NH3+])c1 | N | 934.2 |
| CC(=O)Oc1cccc(C(=[OH+])CN)c1 | O | 911.9 |
| CC(=[OH+])Oc1cccc(C(=O)CN)c1 | O | 830.3 |
| CC(=O)[OH+]c1cccc(C(=O)CN)c1 | O | 752.6 |

CC(=O)Oc1cccc(C(=O)C[N+](=O)[O-])c1:

| ion formed | atom | proton affinity (kJ/mol) |
| --- | --- | --- |
| CC(=O)Oc1cccc(C(=[OH+])C[N+](=O)[O-])c1 | O | 844.4 |
| CC(=[OH+])Oc1cccc(C(=O)C[N+](=O)[O-])c1 | O | 830.6 |

CC(=O)c1cccc(C(=O)CC#N)c1:

| ion formed | atom | proton affinity (kJ/mol) |
| --- | --- | --- |
| CC(=[OH+])c1cccc(C(=O)CC#N)c1 | O | 834.5 |
| CC(=O)c1cccc(C(=[OH+])CC#N)c1 | O | 814.1 |
| CC(=O)c1cccc(C(=O)CC#[NH+])c1 | N | 806.1 |

CC(=O)c1cccc(C(=O)CC(C)C)c1:

| ion formed | atom | proton affinity (kJ/mol) |
| --- | --- | --- |
| CC(=O)c1cccc(C(=[OH+])CC(C)C)c1 | O | 865.6 |
| CC(=[OH+])c1cccc(C(=O)CC(C)C)c1 | O | 854.1 |

CC(=O)c1cccc(C(=O)CC(N)=O)c1:

| ion formed | atom | proton affinity (kJ/mol) |
| --- | --- | --- |
| CC(=O)c1cccc(C(=O)CC(N)=[OH+])c1 | O | 913.3 |
| CC(=[OH+])c1cccc(C(=O)CC(N)=O)c1 | O | 879.0 |